# Geometry and vibrations of COC(=O)n1cc(S(C)(=O)=O)c(C(N)=O)c1C(N)=O, C9H11N3O6S, calculated (isolated molecules, Å, at the energy minimum)

Vibrational wavenumbers, cm⁻¹: 22, 42, 61, 63, 87, 88, 119, 149, 160, 177, 219, 225, 233, 247, 269, 297, 301, 317, 324, 331, 371, 393, 434, 493, 504, 522, 545, 553, 569, 620, 646, 658, 704, 713, 733, 742, 779, 788, 800, 816, 851, 859, 977, 983, 1000, 1060, 1117, 1146, 1165, 1176, 1186, 1187, 1223, 1273, 1323, 1356, 1364, 1369, 1393, 1420, 1449, 1460, 1464, 1478, 1498, 1507, 1529, 1559, 1629, 1660, 1723, 1739, 1843, 3058, 3072, 3161, 3164, 3178, 3193, 3282, 3385, 3479, 3673, 3679
Zero-point energy: 5.976 eV
Entropy at 298.15 K (vibrations below 60 cm^-1 counted as 60): 582.3 J/(mol K)
Rotational constants (GHz): 0.529, 0.266, 0.194

30
COC(=O)n1cc(S(C)(=O)=O)c(C(N)=O)c1C(N)=O
C -3.1254 0.4510 3.4200
O -1.9762 0.4465 2.5580
C -2.2765 0.5746 1.2788
O -3.3042 0.9420 0.7989
N -1.0870 0.3746 0.4852
C -0.4788 1.4048 -0.1453
C 0.6976 0.9394 -0.6784
S 1.6900 2.0600 -1.5768
C 1.6150 1.4732 -3.2369
O 1.0401 3.3325 -1.5145
O 3.0575 1.9508 -1.1362
C 0.7999 -0.4623 -0.3689
C 1.8920 -1.4060 -0.7361
N 3.0732 -0.8593 -1.0745
O 1.7378 -2.6253 -0.7480
C -0.3503 -0.7799 0.3525
C -1.0260 -2.0142 0.8687
N -0.3316 -3.1570 0.8777
O -2.1813 -1.9088 1.2637
H -3.7552 -0.3987 3.1701
H -2.7308 0.3590 4.4241
H -3.6798 1.3770 3.3015
H -0.8984 2.3946 -0.1651
H 2.2446 2.1409 -3.8212
H 2.0012 0.4575 -3.2688
H 0.5839 1.5189 -3.5744
H 3.2830 0.1219 -0.9477
H 3.8176 -1.5081 -1.2598
H -0.8458 -3.9799 1.1371
H 0.5138 -3.2199 0.3163